**Heats of reaction (computed, isolated molecules, 298.15 K, ±0.04 eV)**

reaction: type; ΔH (eV)
- CCc1ccc2ccc(OC(C)=O)nc2c1 + O ⇌ CC(=O)O + CCc1ccc2ccc(O)nc2c1: hydrolysis of the C(=O)-O bond; -0.334
- CCc1ccc2ccc(OC(C)=O)nc2c1 + ClCl ⇌ CC(=O)Oc1ccc2ccc(C(C)Cl)cc2n1 + Cl: chlorination of a saturated carbon; -1.306